**Bonds broken and formed, computed (gas phase, 298.15 K, bond dissociation enthalpies in kcal/mol, ±0.4 kcal/mol)**

CC1CCO1 + OO -> CO + OC1CCO1: ΔH -53.5 kcal/mol
  broken: C-C in CC1CCO1 88.6, O-O in OO 50.1
  formed: C-O in CO 91.8, C-O in OC1CCO1 100.4